# Conformers of CS[C@H]1C[C@H](C(=O)N[C@@]23CCCC[C@@H]2CS3)[C@H](Br)[C@H]2C[C@@H]21, calculated (gas phase, atoms numbered as in the SMILES, hydrogens last, from a machine-learned potential, ±0.1 kcal/mol)

| conformer | shape | ΔE (kcal/mol) |
| --- | --- | --- |
| 1 | C1-S2-C3-C4 65°; C4-C5-C6-O7 -50°; C5-C6-N8-C9 179°; C6-N8-C9-C10 -170° | 0.00 |
| 2 | C1-S2-C3-C4 -57°; C4-C5-C6-O7 -25°; C5-C6-N8-C9 176°; C6-N8-C9-C10 -66° | 3.72 |
| 3 | C1-S2-C3-C4 -175°; C4-C5-C6-O7 -26°; C5-C6-N8-C9 179°; C6-N8-C9-C10 -68° | 3.74 |
| 4 | C1-S2-C3-C4 68°; C4-C5-C6-O7 -23°; C5-C6-N8-C9 177°; C6-N8-C9-C10 -68° | 4.51 |